Geometry and vibrations, computed (isolated molecules, Å, at the energy minimum)

**NC(=O)[C@H]1C[C@H](Br)[C@H]2CCCC[C@H]2[C@H]1NC(=O)c1cocn1, C15H20BrN3O3**

Frequencies (harmonic, cm-1): 25, 31, 37, 57, 72, 79, 91, 107, 138, 150, 182, 201, 203, 217, 241, 252, 262, 298, 308, 334, 385, 405, 419, 444, 490, 506, 529, 541, 587, 591, 615, 620, 654, 675, 705, 723, 749, 780, 785, 793, 828, 851, 864, 867, 881, 889, 911, 928, 953, 983, 987, 1005, 1024, 1038, 1061, 1083, 1089, 1090, 1112, 1122, 1131, 1142, 1158, 1166, 1175, 1204, 1207, 1225, 1241, 1247, 1260, 1279, 1287, 1295, 1314, 1323, 1327, 1337, 1346, 1346, 1359, 1363, 1375, 1379, 1390, 1403, 1409, 1412, 1428, 1490, 1494, 1506, 1510, 1516, 1540, 1559, 1628, 1643, 1721, 1744, 3014, 3025, 3030, 3033, 3036, 3042, 3044, 3047, 3052, 3077, 3083, 3092, 3097, 3101, 3106, 3287, 3314, 3558, 3608, 3749
Zero-point energy: 218.9 kcal/mol
Entropy at 298.15 K (vibrations below 60 cm^-1 counted as 60): 620.1 J/(mol K)
Rotational constants (GHz): 0.453, 0.117, 0.109

42
NC(=O)[C@H]1C[C@H](Br)[C@H]2CCCC[C@H]2[C@H]1NC(=O)c1cocn1 C15H20BrN3O3
C 2.70 -0.96 -0.53
H 3.13 -1.35 -1.46
N -0.15 4.28 -0.34
C -0.26 2.40 1.35
N -0.65 1.61 0.33
C 1.49 -2.91 0.49
H 0.57 4.92 2.81
H -3.05 -2.27 -0.43
C -0.96 -2.63 -0.04
C 0.45 -0.60 0.48
N -2.16 -1.13 -2.66
O -1.26 0.89 -2.25
H 1.28 0.57 -1.15
O -0.10 2.03 2.51
H 1.42 -3.35 -0.51
H 1.05 -0.20 1.30
C -0.02 3.81 0.96
H -0.70 1.97 -0.61
C -0.86 0.20 0.55
C 0.21 -2.10 0.78
C -1.76 -0.14 -1.82
C 0.14 5.53 -0.25
H -2.89 0.22 -0.11
C -1.99 -0.36 -0.33
H -2.11 -0.94 -3.65
Br -1.36 -4.48 0.48
H 3.33 -0.12 -0.23
H 0.16 6.27 -1.03
H -2.64 -1.95 -2.34
H -0.05 -2.20 1.84
C 2.74 -2.04 0.56
O 0.47 5.95 1.00
H 0.82 -1.05 -1.61
C -2.23 -1.81 0.11
H 3.63 -2.66 0.44
H -0.67 -2.71 -1.08
H 2.81 -1.58 1.54
H -2.53 -1.81 1.16
H -1.21 0.11 1.58
H 1.56 -3.75 1.18
C 1.27 -0.46 -0.80
C 0.36 4.83 1.76

**NC(=O)[C@H]1C[C@H](Br)[C@H]2CCCC[C@H]2[C@@H]1NC(=O)c1cocn1, C15H20BrN3O3**

Frequencies (harmonic, cm-1): 23, 32, 44, 68, 74, 90, 99, 108, 125, 129, 185, 197, 217, 222, 268, 288, 296, 324, 349, 368, 406, 418, 432, 454, 488, 499, 504, 568, 591, 599, 617, 628, 633, 655, 664, 723, 761, 776, 796, 829, 830, 843, 868, 872, 884, 903, 924, 930, 941, 966, 981, 998, 1006, 1057, 1066, 1075, 1088, 1093, 1101, 1115, 1118, 1144, 1149, 1160, 1170, 1191, 1205, 1227, 1241, 1253, 1258, 1270, 1287, 1302, 1317, 1333, 1337, 1343, 1348, 1354, 1368, 1376, 1382, 1384, 1391, 1397, 1406, 1428, 1448, 1489, 1490, 1495, 1500, 1510, 1560, 1573, 1634, 1646, 1724, 1760, 3016, 3022, 3027, 3028, 3034, 3046, 3047, 3068, 3074, 3077, 3080, 3085, 3099, 3105, 3113, 3287, 3312, 3569, 3599, 3709
Zero-point energy: 219.4 kcal/mol
Entropy at 298.15 K (vibrations below 60 cm^-1 counted as 60): 612.6 J/(mol K)
Rotational constants (GHz): 0.335, 0.148, 0.132

42
NC(=O)[C@H]1C[C@H](Br)[C@H]2CCCC[C@H]2[C@@H]1NC(=O)c1cocn1 C15H20BrN3O3
C -0.98 -0.05 -0.85
O 0.54 2.67 0.53
C 0.22 -0.55 -3.03
H -0.14 1.60 5.92
H -3.10 -2.20 0.89
H 0.39 4.39 2.97
H 1.78 -1.58 -2.00
H 4.15 1.39 0.68
H -2.21 -3.82 -0.79
C -2.18 -0.46 0.01
C -0.00 1.94 4.90
C 0.36 -0.18 -0.13
H -3.13 -2.53 -1.55
C 0.39 1.81 1.39
N 3.34 1.41 0.09
H 0.23 -0.09 2.00
H 0.26 -1.22 -3.89
O 3.35 -0.85 -0.06
C 0.28 3.40 3.37
C 1.55 -0.55 -2.29
H 2.77 2.23 0.06
C -2.22 -1.96 0.30
H 0.57 -1.23 0.10
C -1.01 -2.39 -1.87
C 0.25 2.17 2.82
H -1.05 -2.93 -2.82
C 2.82 0.22 -0.29
N 0.07 1.23 3.83
Br -0.05 1.21 -3.88
C -2.21 -2.75 -1.00
H 1.30 1.35 -1.31
H -1.88 -0.63 -2.70
O 0.12 3.27 4.71
H 2.35 -0.21 -2.95
H -1.09 1.00 -1.12
H -2.18 0.11 0.94
H -1.35 -2.25 0.91
H -0.10 -2.71 -1.37
N 0.35 0.48 1.17
C -0.97 -0.88 -2.15
C 1.50 0.31 -1.03
H -3.09 -0.18 -0.53

**NC(=O)[C@H]1C[C@H](Br)[C@@H]2CCCC[C@H]2[C@@H]1NC(=O)c1cocn1, C15H20BrN3O3**

Frequencies (harmonic, cm-1): 22, 33, 41, 68, 73, 84, 95, 104, 122, 136, 190, 194, 204, 219, 266, 291, 311, 323, 330, 349, 407, 419, 427, 457, 480, 500, 525, 528, 565, 581, 592, 616, 627, 651, 665, 707, 766, 776, 800, 829, 842, 861, 867, 871, 887, 896, 928, 931, 963, 965, 986, 1004, 1045, 1049, 1072, 1080, 1091, 1107, 1108, 1114, 1127, 1141, 1145, 1154, 1170, 1203, 1213, 1226, 1239, 1253, 1257, 1276, 1281, 1297, 1316, 1329, 1332, 1337, 1345, 1348, 1367, 1376, 1378, 1383, 1390, 1397, 1401, 1415, 1448, 1487, 1490, 1492, 1496, 1508, 1559, 1570, 1633, 1646, 1723, 1760, 2955, 2996, 3017, 3023, 3026, 3031, 3037, 3040, 3075, 3077, 3078, 3085, 3098, 3104, 3115, 3288, 3314, 3570, 3605, 3710
Zero-point energy: 219.0 kcal/mol
Entropy at 298.15 K (vibrations below 60 cm^-1 counted as 60): 615.3 J/(mol K)
Rotational constants (GHz): 0.340, 0.150, 0.128

42
NC(=O)[C@H]1C[C@H](Br)[C@@H]2CCCC[C@H]2[C@@H]1NC(=O)c1cocn1 C15H20BrN3O3
H 1.88 -0.46 -2.06
N -1.44 -0.43 0.23
Br 3.49 -0.02 1.40
C 2.84 -0.88 -0.25
C 0.73 0.51 -0.55
H 0.27 3.26 -2.62
O -0.97 0.21 2.38
H -0.23 -1.31 -1.16
C -1.75 0.05 1.45
C -3.19 0.37 1.60
C -5.24 0.59 1.11
H 3.76 -1.19 -0.74
C 0.82 2.64 -1.91
C -0.09 -0.75 -0.23
H -2.20 -0.50 -0.42
C -0.01 1.43 -1.53
C 1.99 -2.08 0.11
N -0.72 -2.91 2.29
C 2.92 1.32 -1.53
N -4.12 0.21 0.58
O -0.36 -3.77 0.23
C -3.82 0.84 2.70
H -0.71 -2.07 2.85
C 2.09 0.11 -1.14
H 1.78 -2.65 -0.80
H 3.16 1.89 -0.63
H 2.53 -2.74 0.79
H -1.38 -3.63 2.50
H 1.00 3.25 -1.02
C -0.18 -2.88 1.05
C 2.16 2.22 -2.51
H -0.25 0.85 -2.43
H 0.90 1.05 0.39
H -3.50 1.11 3.69
C 0.67 -1.66 0.74
H 2.76 3.09 -2.76
H -6.21 0.62 0.66
O -5.14 0.99 2.39
H 3.86 0.99 -1.97
H -0.96 1.74 -1.09
H 0.86 -1.11 1.66
H 1.98 1.67 -3.44

**CP(C)[C@H]1CCC[C@@]2(F)[C@@H](P(C)C)SCC[C@@]12O, C13H25FOP2S**

Frequencies (harmonic, cm-1): 27, 38, 57, 78, 110, 123, 153, 178, 195, 204, 207, 218, 227, 238, 245, 248, 253, 260, 277, 287, 289, 294, 302, 318, 355, 358, 409, 417, 420, 462, 507, 560, 590, 604, 670, 688, 692, 711, 723, 724, 732, 774, 815, 818, 835, 841, 849, 873, 893, 903, 913, 916, 937, 952, 967, 971, 974, 990, 1017, 1073, 1077, 1087, 1112, 1124, 1132, 1160, 1165, 1203, 1214, 1235, 1256, 1273, 1287, 1312, 1315, 1318, 1327, 1333, 1335, 1349, 1369, 1377, 1392, 1397, 1419, 1463, 1465, 1466, 1468, 1472, 1473, 1475, 1478, 1482, 1490, 1493, 1496, 1507, 2992, 3018, 3020, 3024, 3028, 3032, 3038, 3042, 3054, 3059, 3066, 3087, 3099, 3103, 3105, 3107, 3109, 3110, 3111, 3124, 3134, 3143, 3154, 3154, 3800
Zero-point energy: 229.1 kcal/mol
Entropy at 298.15 K (vibrations below 60 cm^-1 counted as 60): 614.4 J/(mol K)
Rotational constants (GHz): 0.617, 0.206, 0.193

43
CP(C)[C@H]1CCC[C@@]2(F)[C@@H](P(C)C)SCC[C@@]12O C13H25FOP2S
H -1.56 -0.14 3.67
O 0.19 -1.27 1.20
H -1.92 -2.89 -2.14
H -0.63 2.60 4.82
C 2.67 -1.02 -0.19
H 0.39 -3.75 -3.05
H -0.58 3.34 -1.25
C -0.70 2.39 -0.74
H 2.32 0.12 1.60
H 0.95 2.77 0.60
C 0.41 -1.23 -1.68
H -1.77 2.21 -0.66
C 0.44 -3.01 -3.85
C -0.06 1.28 -1.56
H -2.67 -1.34 -2.56
H -0.06 -1.09 3.69
H -0.62 3.23 1.23
H 1.49 -2.85 -4.11
H -1.29 0.87 1.44
H -0.76 -1.41 1.16
H 0.24 -2.15 -1.11
F -1.51 -0.35 -0.66
H 0.98 1.51 -1.77
H -2.43 -2.57 -3.81
C -0.22 1.11 1.38
C -0.50 -0.13 3.95
C 0.46 -0.02 0.57
S 2.20 -1.06 -1.93
H 2.45 -1.98 0.27
H -0.43 0.01 5.03
H -0.29 3.57 3.40
H -0.07 -3.40 -4.72
C 1.98 0.11 0.56
C -2.00 -2.12 -2.91
C -0.10 2.46 0.66
C -0.66 2.61 3.73
P -0.37 -1.43 -3.37
H 2.26 1.07 0.12
C -0.13 -0.06 -0.86
H -0.56 1.19 -2.53
H -1.70 2.49 3.41
P 0.41 1.24 3.14
H 3.75 -0.87 -0.18

**C=C(F)CO/C=C/[S@](C)=O, C6H9FO2S**

Frequencies (harmonic, cm-1): 45, 47, 90, 116, 143, 184, 217, 238, 297, 334, 382, 430, 464, 470, 496, 587, 695, 757, 766, 828, 880, 922, 950, 966, 973, 986, 1040, 1058, 1116, 1218, 1253, 1260, 1265, 1329, 1348, 1409, 1447, 1453, 1470, 1510, 1666, 1750, 3011, 3042, 3053, 3149, 3160, 3189, 3211, 3214, 3296
Zero-point energy: 90.3 kcal/mol
Entropy at 298.15 K (vibrations below 60 cm^-1 counted as 60): 443.6 J/(mol K)
Rotational constants (GHz): 3.352, 0.394, 0.366

19
C=C(F)CO/C=C/[S@](C)=O C6H9FO2S
O 1.70 -0.79 -2.99
H -0.95 -0.14 1.37
C -0.55 1.57 2.56
C 0.77 0.32 -0.56
H -1.33 1.40 0.60
H 0.05 -3.17 -3.43
F -1.77 1.57 3.13
S 0.22 -0.89 -2.86
C -0.15 -2.61 -2.52
O 0.67 0.91 0.65
C -0.61 0.89 1.24
C 0.49 2.12 3.16
H 1.45 2.10 2.67
C -0.20 -0.26 -1.26
H -1.21 -2.70 -2.25
H -1.24 -0.32 -0.97
H 0.49 -2.94 -1.71
H 1.78 0.35 -0.95
H 0.38 2.59 4.12

**CC(C)(C)/C=C\[C@H]1C[C@H]1C1CCC1, C13H22**

Frequencies (harmonic, cm-1): 19, 50, 61, 96, 120, 154, 190, 214, 243, 270, 283, 290, 297, 343, 370, 382, 396, 416, 478, 595, 632, 659, 730, 754, 762, 791, 840, 856, 899, 916, 926, 936, 948, 950, 956, 961, 981, 988, 998, 1026, 1054, 1058, 1060, 1065, 1117, 1135, 1154, 1201, 1205, 1228, 1247, 1251, 1255, 1257, 1260, 1268, 1274, 1285, 1320, 1326, 1352, 1399, 1400, 1426, 1445, 1459, 1481, 1485, 1490, 1490, 1492, 1498, 1508, 1510, 1518, 1524, 1693, 3024, 3028, 3032, 3050, 3051, 3061, 3067, 3098, 3101, 3104, 3107, 3112, 3115, 3120, 3127, 3129, 3130, 3133, 3135, 3150, 3194, 3227
Zero-point energy: 200.5 kcal/mol
Entropy at 298.15 K (vibrations below 60 cm^-1 counted as 60): 496.7 J/(mol K)
Rotational constants (GHz): 1.395, 0.417, 0.362

35
CC(C)(C)/C=C\[C@H]1C[C@H]1C1CCC1 C13H22
C 0.49 3.19 -1.25
H 0.06 0.22 3.27
H 1.82 0.65 3.06
H 0.75 -2.58 -0.48
C 0.01 -1.87 1.44
C -1.18 1.52 -0.38
H 2.01 -1.05 1.24
H 1.08 1.13 -2.97
H 1.41 1.22 0.68
H -0.15 4.01 -0.92
C -0.36 1.95 -1.58
C -1.32 2.33 -2.71
C -0.35 -3.91 0.86
H -2.25 1.69 -0.47
H -1.52 0.73 1.49
C -0.18 -2.59 0.08
H -0.77 2.64 -3.60
H 1.45 -3.41 2.00
C 0.63 0.66 1.17
H -1.40 -4.10 1.09
C 0.37 -3.25 2.05
H -0.96 -1.54 1.82
H 0.08 -4.81 0.43
H -0.06 -0.06 -2.34
H -1.97 3.14 -2.41
H 0.02 -3.47 3.06
H -0.99 -2.25 -0.56
C 1.01 -0.76 1.54
C -0.76 0.97 0.77
C 0.91 0.28 2.61
H 1.27 0.51 -1.33
H 1.21 2.98 -0.46
C 0.54 0.82 -2.08
H 1.04 3.51 -2.13
H -1.95 1.47 -2.98